**Bonds broken and formed, computed (gas phase, 298.15 K, bond dissociation enthalpies in kcal/mol, machine-learned potential, ±0.5 kcal/mol)**

NCC#CCF + Cl → NCC#CCl + CF: ΔH 15.3 kcal/mol
  broken: C-C in NCC#CCF 122.5, Cl-H in Cl 103.0
  formed: C-Cl in NCC#CCl 109.2, C-H in CF 101.0

CON1CCCC1=O + N → NN1CCCC1=O + CO: ΔH -13.5 kcal/mol
  broken: N-O in CON1CCCC1=O 60.0, N-H in N 107.2
  formed: N-N in NN1CCCC1=O 76.0, O-H in CO 104.7

CSc1csc(C)n1 + [H][H] → CSc1cscn1 + C: ΔH -7.5 kcal/mol
  broken: C-C in CSc1csc(C)n1 104.4, H-H in [H][H] 104.1
  formed: C-H in CSc1cscn1 111.3, C-H in C 104.7